A relaxed molecule: calculated positions (Å); atoms in the order of the SMILES, hydrogens last

20
C6H11FO2
F 1.958 -1.090 -3.337
C 0.986 -1.323 -2.383
O 0.024 -0.340 -2.429
C 0.462 0.895 -1.885
O 0.637 0.838 -0.510
C -0.593 0.733 0.201
C -0.302 0.704 1.663
C 0.024 -0.610 2.308
C -1.302 0.046 2.571
H 0.501 -2.264 -2.625
H 1.491 -1.353 -1.417
H 1.423 1.174 -2.312
H -0.313 1.610 -2.164
H -1.122 -0.178 -0.095
H -1.225 1.591 -0.059
H 0.209 1.575 2.046
H 0.033 -1.483 1.672
H 0.753 -0.618 3.103
H -1.469 0.488 3.540
H -2.178 -0.392 2.116

Bonds of each atom but hydrogen, with their lengths:
F1: C2 1.382
C2: F1 1.382, O3 1.376, H10 1.086, H11 1.090
O3: C2 1.376, C4 1.419
C4: O3 1.419, O5 1.387, H12 1.088, H13 1.091
O5: C4 1.387, C6 1.425
C6: O5 1.425, C7 1.491, H14 1.094, H15 1.097
C7: C6 1.491, C8 1.500, C9 1.502, H16 1.080
C8: C7 1.500, C9 1.503, H17 1.080, H18 1.079
C9: C7 1.502, C8 1.503, H19 1.078, H20 1.080

SMILES: FCOCOCC1CC1